## Proton affinity by substituent, computed (gas phase, 298.15 K, ±0.6 kcal/mol)

substituent	molecule	product	proton affinity (kcal/mol)
fluoro	NCOC(=O)c1cccc(F)c1	NCOC(=[OH+])c1cccc(F)c1	207.6
ethynyl	C#Cc1cccc(C(=O)OCN)c1	C#Cc1cccc(C(=[OH+])OCN)c1	208.1
carbamoyl	NCOC(=O)c1cccc(C(N)=O)c1	NCOC(=[OH+])c1cccc(C(N)=O)c1	208.2
hydroxy	NCOC(=O)c1cccc(O)c1	NCOC(=[OH+])c1cccc(O)c1	210.8
methylthio	CSc1cccc(C(=O)OCN)c1	CSc1cccc(C(=[OH+])OCN)c1	211.3
tert-butyl	CC(C)(C)c1cccc(C(=O)OCN)c1	CC(C)(C)c1cccc(C(=[OH+])OCN)c1	211.9
aminomethyl	NCOC(=O)c1cccc(CN)c1	NCOC(=[OH+])c1cccc(CN)c1	212.7
dimethylamino	CN(C)c1cccc(C(=O)OCN)c1	CN(C)c1cccc(C(=[OH+])OCN)c1	214.2